Enthalpies of homolysis of NC(=O)C=S, computed (isolated molecules, 298.15 K, ±1.7 kJ/mol)

bond	radicals formed	enthalpy of homolysis (kJ/mol)
C-N	amino radical, [NH2] + O=[C]C=S	337
C-C	N[C]=O + [CH]=S	339
N-H	[NH]C(=O)C=S + hydrogen atom, [H]	483
C-H	NC(=O)[C]=S + hydrogen atom, [H]	390